A distorted molecule: calculated positions (Å) and forces (eV/Å, ±0.009); atoms in the order of the SMILES, hydrogens last

**COC(=O)[C@@H]1O[C@H]1c1ccccc1**

Energy above the relaxed shape: 1.69 eV

C1: at (-1.07, -1.39, 4.25); force (1.39, -7.70, -2.58)
O2: at (-1.00, -1.44, 2.81); force (-0.46, 0.77, 0.25)
C3: at (0.22, -1.13, 2.31); force (-2.09, -1.00, -1.54)
O4: at (1.17, -0.97, 2.99); force (1.81, 0.60, 0.78)
C5: at (0.15, -1.11, 0.76); force (3.22, 2.12, 4.90)
O6: at (1.38, -1.42, 0.23); force (0.15, 0.26, -1.30)
C7: at (0.94, -0.02, 0.21); force (0.01, -0.52, -3.62)
C8: at (0.53, 0.53, -1.22); force (1.18, 0.49, 2.49)
C9: at (0.44, 1.95, -1.34); force (0.11, -2.93, -0.53)
C10: at (0.06, 2.47, -2.52); force (-1.06, -0.25, -0.62)
C11: at (-0.39, 1.64, -3.53); force (-0.03, -1.84, -2.74)
C12: at (-0.29, 0.25, -3.46); force (1.97, 0.07, 1.86)
C13: at (0.32, -0.31, -2.30); force (-2.25, 0.45, -0.82)
H14: at (-0.81, -0.56, 4.65); force (1.71, 5.51, 2.23)
H15: at (-0.35, -2.25, 4.60); force (-1.02, 1.74, -0.25)
H16: at (-2.01, -1.73, 4.53); force (-1.84, -0.18, 0.23)
H17: at (-0.74, -1.38, 0.41); force (-3.23, -1.36, -2.01)
H18: at (1.64, 0.61, 0.72); force (-0.16, 0.32, 0.87)
H19: at (0.70, 2.53, -0.53); force (0.44, 1.17, 1.52)
H20: at (-0.09, 3.49, -2.68); force (0.19, 1.64, 0.01)
H21: at (-0.66, 1.96, -4.56); force (-0.09, 0.61, 1.09)
H22: at (-0.45, -0.43, -4.28); force (-0.46, 0.21, -0.33)
H23: at (0.31, -1.38, -2.18); force (0.51, -0.18, 0.09)